**Enthalpies of isomers, computed (gas phase, 298.15 K)**

C14H27NO (±0.3 kcal/mol):

isomer                                      relative enthalpy (kcal/mol)
CN(C)[C@@H]1CCC[C@@H]2CC[C@@H]2C[C@@H]1CCO  0.0
CN(C)[C@@H]1CCC[C@@H]2CC[C@H]2C[C@H]1CCO    0.6
CN(C)[C@@H]1CCC[C@@H]2CC[C@H]2C[C@@H]1CCO   2.1
CN(C)[C@@H]1CCC[C@@H]2CC[C@@H]2C[C@H]1CCO   2.8

C10H15F5N2O2S (±0.3 kcal/mol):

isomer                                                       relative enthalpy (kcal/mol)
NS(=O)(=O)[C@@]1(C(F)(F)F)[C@@H](C(F)F)C[C@H]2CNCC[C@@H]21   0.0
NS(=O)(=O)[C@@]1(C(F)(F)F)[C@H](C(F)F)C[C@H]2CNCC[C@@H]21    1.7
NS(=O)(=O)[C@@]1(C(F)(F)F)[C@@H](C(F)F)C[C@@H]2CNCC[C@@H]21  4.7
NS(=O)(=O)[C@@]1(C(F)(F)F)[C@H](C(F)F)C[C@@H]2CNCC[C@@H]21   4.9

C12H22N2O3S3 (±0.3 kcal/mol):

isomer                                                      relative enthalpy (kcal/mol)
CC(=O)C[C@@H]1CC[C@@H]2SS[C@H](N(C)C)[C@]2(S(N)(=O)=O)C1    0.0
CC(=O)C[C@@H]1CC[C@@H]2SS[C@@H](N(C)C)[C@]2(S(N)(=O)=O)C1   2.7
CC(=O)C[C@@H]1CC[C@H]2SS[C@@H](N(C)C)[C@@]2(S(N)(=O)=O)C1   9.4
CC(=O)C[C@@H]1CC[C@@H]2SS[C@@H](N(C)C)[C@@]2(S(N)(=O)=O)C1  9.7

C11H19N3Si (±0.7 kcal/mol):

isomer                                     relative enthalpy (kcal/mol)
C[Si](C)(C)[C@@H]1CCc2nc(NN)ccc21          0.0
C[C@H]1[C@H](C)c2cnnnc2[C@@H]1[Si](C)(C)C  21.9
C[Si](C)(C)[C@@H]1CCCCc2nnncc21            24.5

C9H17NO (±0.2 kcal/mol):

isomer                         relative enthalpy (kcal/mol)
CN(C)[C@@H]1CO[C@@H](C2CC2)C1  0.0
CN(C)[C@@H]1CO[C@H](C2CC2)C1   0.1

C10H6F6O (±0.7 kcal/mol):

isomer                            relative enthalpy (kcal/mol)
O=C(CC(F)(F)F)c1ccc(C(F)(F)F)cc1  0.0
C=C(c1ccccc1OC(F)(F)F)C(F)(F)F    15.9

C13H14F2O (±0.3 kcal/mol):

isomer                             relative enthalpy (kcal/mol)
C=CO[C@@H](/C=C/C(F)F)c1ccc(C)cc1  0.0
C=CO[C@@H](/C=C\C(F)F)c1ccc(C)cc1  1.7

C7H8BN5O8 (±0.3 kcal/mol):

isomer                                         relative enthalpy (kcal/mol)
COC(=O)O/N=C/n1nnc([N+](=O)[O-])c1B(O)OC(C)=O  0.0
COC(=O)O/N=C\n1nnc([N+](=O)[O-])c1B(O)OC(C)=O  1.3